## Calculated conformers (gas phase, atoms numbered as in the SMILES, hydrogens last, ±0.1 kcal/mol)

### CN(c1cnccn1)c1nnc(/N=N/[C@@H]2CC[C@H]3CSN[C@@H]32)[nH]1

| conformer | shape | relative energy (kcal/mol) |
| --- | --- | --- |
| 1 | C1-N2-C3-C4 -1°; C1-N2-C9-N10 0°; N11-C12-N13-N14 -179°; N13-N14-C15-C16 -109°; hydrogen bond N23-H···N8 2.02 Å | 0.00 |
| 2 | C1-N2-C3-C4 -1°; C1-N2-C9-N10 0°; N11-C12-N13-N14 -178°; N13-N14-C15-C16 -65°; hydrogen bond N23-H···N8 2.01 Å | 0.53 |
| 3 | C1-N2-C3-C4 -1°; C1-N2-C9-N10 0°; N11-C12-N13-N14 180°; N13-N14-C15-C16 -9°; hydrogen bond N23-H···N8 2.01 Å | 0.64 |
| 4 | C1-N2-C3-C4 -1°; C1-N2-C9-N10 0°; N11-C12-N13-N14 -6°; N13-N14-C15-C16 -117°; hydrogen bond N23-H···N8 2.01 Å | 2.88 |
| 5 | C1-N2-C3-C4 -1°; C1-N2-C9-N10 1°; N11-C12-N13-N14 8°; N13-N14-C15-C16 -113°; hydrogen bond N23-H···N8 2.02 Å | 2.90 |

### CN(c1cnccn1)c1nnc(/N=N/[C@@H]2CC[C@H]3CSN[C@H]32)[nH]1

| conformer | shape | relative energy (kcal/mol) |
| --- | --- | --- |
| 1 | C1-N2-C3-C4 3°; C1-N2-C9-N10 -1°; N11-C12-N13-N14 179°; N13-N14-C15-C16 -127°; hydrogen bond N23-H···N8 2.04 Å | 0.00 |
| 2 | C1-N2-C3-C4 1°; C1-N2-C9-N10 0°; N11-C12-N13-N14 -179°; N13-N14-C15-C16 -117°; hydrogen bond N23-H···N8 2.03 Å | 0.25 |
| 3 | C1-N2-C3-C4 -1°; C1-N2-C9-N10 0°; N11-C12-N13-N14 180°; N13-N14-C15-C16 -130°; hydrogen bond N23-H···N8 2.03 Å | 2.44 |
| 4 | C1-N2-C3-C4 -1°; C1-N2-C9-N10 0°; N11-C12-N13-N14 7°; N13-N14-C15-C16 -138°; hydrogen bond N23-H···N8 2.02 Å | 5.34 |
| 5 | C1-N2-C3-C4 0°; C1-N2-C9-N10 -1°; N11-C12-N13-N14 -6°; N13-N14-C15-C16 -118°; hydrogen bond N23-H···N8 2.02 Å | 7.28 |

### CN(c1cncnc1)[C@@H]1C[C@@H](CO)c2ncnc(S(N)(=O)=O)c21

| conformer | shape | relative energy (kcal/mol) |
| --- | --- | --- |
| 1 | C1-N2-C3-C4 -7°; C1-N2-C9-C10 55°; C10-C11-C12-O13 -176°; C11-C12-O13-H36 -53°; N17-C18-S19-N20 29°; hydrogen bond O13-H···N15 2.15 Å | 0.00 |
| 2 | C1-N2-C3-C4 -7°; C1-N2-C9-C10 55°; C10-C11-C12-O13 62°; C11-C12-O13-H36 80°; N17-C18-S19-N20 28° | 1.19 |
| 3 | C1-N2-C3-C4 -8°; C1-N2-C9-C10 55°; C10-C11-C12-O13 -176°; C11-C12-O13-H36 -53°; N17-C18-S19-N20 38°; hydrogen bond O13-H···N15 2.15 Å | 1.62 |
| 4 | C1-N2-C3-C4 23°; C1-N2-C9-C10 65°; C10-C11-C12-O13 51°; C11-C12-O13-H36 173°; N17-C18-S19-N20 141° | 3.08 |
| 5 | C1-N2-C3-C4 -155°; C1-N2-C9-C10 -81°; C10-C11-C12-O13 -62°; C11-C12-O13-H36 -176°; N17-C18-S19-N20 -99° | 4.11 |

### CN(c1cncnc1)c1cccc(C[C@@]23CNCC[C@@H]2NCO3)n1

| conformer | shape | relative energy (kcal/mol) |
| --- | --- | --- |
| 1 | C1-N2-C3-C4 41°; C1-N2-C9-C10 11°; C12-C13-C14-C15 82°; C13-C14-C15-C16 49°; C14 on C15 axial; O23 on C15 equatorial; N21 on C20 axial | 0.00 |
| 2 | C1-N2-C3-C4 48°; C1-N2-C9-C10 -169°; C12-C13-C14-C15 95°; C13-C14-C15-C16 -61°; C14 on C15 axial; O23 on C15 equatorial; N21 on C20 axial | 1.07 |
| 3 | C1-N2-C3-C4 110°; C1-N2-C9-C10 176°; C12-C13-C14-C15 81°; C13-C14-C15-C16 53° | 2.02 |
| 4 | C1-N2-C3-C4 61°; C1-N2-C9-C10 -174°; C12-C13-C14-C15 73°; C13-C14-C15-C16 49° | 2.05 |
| 5 | C1-N2-C3-C4 -45°; C1-N2-C9-C10 168°; C12-C13-C14-C15 106°; C13-C14-C15-C16 -169°; C14 on C15 axial; O23 on C15 equatorial; N21 on C20 axial | 3.09 |